Isomers, computed (isolated molecules, 298.15 K)

C15H24N4O3S (±0.3 kcal/mol)

isomer	relative enthalpy (kcal/mol)
CS[C@H]1CC[C@H]2CCCCC[C@@]2(Oc2nnn(C(=O)O)n2)CC1	0.0
CS[C@H]1CC[C@@H]2CCCCC[C@]2(Oc2nnn(C(=O)O)n2)CC1	0.6
CS[C@H]1CC[C@H]2CCCCC[C@]2(Oc2nnn(C(=O)O)n2)CC1	1.8
CS[C@H]1CC[C@@H]2CCCCC[C@@]2(Oc2nnn(C(=O)O)n2)CC1	2.3

C8H12BN7O4S (±0.3 kcal/mol)

isomer	relative enthalpy (kcal/mol)
C[C@H](C[C@@H](O)c1ncn[nH]1)O/N=C(/B(O)O)c1nnns1	0.0
C[C@H](C[C@H](O)c1ncn[nH]1)O/N=C(/B(O)O)c1nnns1	0.4
C[C@H](C[C@@H](O)c1ncn[nH]1)O/N=C(\B(O)O)c1nnns1	1.1
C[C@H](C[C@H](O)c1ncn[nH]1)O/N=C(\B(O)O)c1nnns1	2.3

C9H7BN6O5S (±0.3 kcal/mol)

isomer	relative enthalpy (kcal/mol)
N#COB(O)[C@H]1OC[C@H](/C=N\O)N1C(=O)c1nnc(C#N)s1	0.0
N#COB(O)[C@H]1OC[C@@H](/C=N/O)N1C(=O)c1nnc(C#N)s1	0.8
N#COB(O)[C@H]1OC[C@@H](/C=N\O)N1C(=O)c1nnc(C#N)s1	1.9

C10H11ClO (±0.5 kcal/mol)

isomer	relative enthalpy (kcal/mol)
CC(=O)Cc1cccc(CCl)c1	0.0
CC(=O)Cc1ccc(CCl)cc1	0.1
CC(C)c1ccc(Cl)cc1C=O	4.4
ClCOc1cccc(C2CC2)c1	29.7
Clc1cccc(OCC2CC2)c1	30.8

C18H31N3O3 (±0.3 kcal/mol)

isomer	relative enthalpy (kcal/mol)
C=CN1CC[C@H]2[C@@H](OC(=O)[C@@H]3CC[C@H](OC)N3C(C)(C)C)CN[C@H]21	0.0
C=CN1CC[C@H]2[C@H](OC(=O)[C@@H]3CC[C@H](OC)N3C(C)(C)C)CN[C@H]21	0.1
C=CN1CC[C@H]2[C@H](OC(=O)[C@@H]3CC[C@@H](OC)N3C(C)(C)C)CN[C@@H]21	14.4
C=CN1CC[C@H]2[C@H](OC(=O)[C@@H]3CC[C@H](OC)N3C(C)(C)C)CN[C@@H]21	15.3

C8H7NO2S (±0.2 kcal/mol)

isomer	relative enthalpy (kcal/mol)
O=C(O)/N=C/C=C/c1cccs1	0.0
O=C(O)/N=C\C=C\c1cccs1	1.9
O=C(O)/N=C/C=C\c1cccs1	3.7
O=C(O)/N=C\C=C/c1cccs1	5.4

C8H11NO2 (±0.2 kcal/mol)

isomer	relative enthalpy (kcal/mol)
CO[C@H]1CC[C@@H](CC#N)C1=O	0.0
CO[C@H]1CC[C@H](CC#N)C1=O	0.3

C8H7F2N (±0.2 kcal/mol)

isomer	relative enthalpy (kcal/mol)
FC(F)/C=C/c1ccncc1	0.0
FC(F)/C=C\c1ccncc1	2.0